Geometry and vibrations, computed (gas phase, Å, at the energy minimum)

O=C(O)c1cn(C#CS(=O)(=O)Nc2ncon2)nc1O, C8H5N5O6S:

25
C8H5N5O6S
H 3.8754 0.3771 4.1903
O -0.8197 -3.1168 -2.4380
C -1.3291 -1.4375 -0.6565
O -3.1989 -2.5884 -1.9393
N -1.1423 0.6348 2.1274
C 0.2054 1.3510 -4.4175
N -0.3753 -0.2305 1.3702
O 1.1135 0.6595 -3.7414
H -2.7885 -0.5892 -3.3402
C 0.9920 0.4606 2.9166
N -1.8776 -0.9955 -3.1884
C -0.8024 -0.2003 -3.5250
N -0.9988 0.8912 -4.3350
C 0.9017 -0.3517 1.8177
S -1.8419 -2.2089 -2.0816
O -0.6811 1.9012 3.9928
O 1.9782 1.5178 4.7531
O 3.2249 0.1059 3.5297
C -0.3071 1.0419 3.0540
N 0.4234 -0.4008 -3.1250
H 0.5468 2.2128 -4.9643
C -0.9001 -0.8490 0.3047
H 0.0977 2.0519 4.5547
H 1.6143 -0.9879 1.3238
C 2.0894 0.7509 3.8173

Frequencies (harmonic, cm-1): 11, 13, 34, 49, 60, 90, 105, 131, 136, 185, 192, 243, 285, 314, 331, 343, 352, 386, 436, 456, 461, 470, 503, 571, 571, 600, 605, 609, 634, 661, 699, 714, 749, 754, 787, 795, 860, 869, 903, 916, 940, 974, 977, 1046, 1127, 1164, 1197, 1217, 1250, 1266, 1280, 1316, 1325, 1419, 1446, 1477, 1483, 1499, 1557, 1567, 1633, 1656, 1774, 2294, 3278, 3279, 3607, 3634, 3769
Zero-point energy: 97.7 kcal/mol
Entropy at 298.15 K (vibrations below 60 cm^-1 counted as 60): 570.8 J/(mol K)
Rotational constants (GHz): 0.527, 0.142, 0.129

O=S(=O)(CCCO)CCc1nc([C@@H](O)Nc2cccnc2)c[nH]1, C14H20N4O4S:

43
C14H20N4O4S
C 4.7361 -1.0854 0.5964
H -6.8396 -1.2588 0.6571
C -0.2422 0.5571 -0.1251
H -4.5508 -0.5983 1.4857
C 4.7747 -2.1666 1.4861
O -7.0809 0.3804 -0.5038
H 4.0195 2.1417 0.1200
C 1.8409 0.8303 -0.5506
C -5.2786 0.1296 1.1192
H -1.2694 -0.9930 0.7866
N 0.9303 -0.0212 0.0320
C -6.2168 -0.5450 0.1205
H 7.7631 -1.6771 -0.7780
H 7.6448 -3.5402 0.8607
H -5.2964 2.1536 0.3407
C -4.5734 1.3763 0.5944
H -1.9114 0.5791 1.2068
N 3.6327 -0.2334 0.6000
H 3.5463 -0.0713 -1.4875
C -2.6062 -0.2057 -0.6908
C 3.3040 0.5055 -0.5882
C 6.8324 -2.8323 0.7683
H -0.9062 2.3315 -1.0253
H -3.2660 -1.0407 -0.4586
H -5.6506 -1.1008 -0.6296
C 5.8361 -0.8952 -0.2379
H -2.1826 -0.3809 -1.6807
N 5.7865 -3.0211 1.5808
H 2.8081 -0.6286 1.0299
C 1.2044 1.9259 -1.0623
H -5.8605 0.4533 1.9828
N -0.1263 1.7366 -0.7825
O 4.0840 1.6785 -0.7210
O -2.8616 2.3761 -1.0805
H 3.9335 -2.3367 2.1501
H 5.8697 -0.0580 -0.9195
H -3.8781 1.7884 1.3235
S -3.6731 1.1950 -0.9243
H 1.5723 2.7885 -1.5851
C -1.5245 -0.0179 0.3772
C 6.8937 -1.7921 -0.1468
H -6.6134 0.7184 -1.2744
O -4.6046 0.8547 -1.9662

Frequencies (harmonic, cm-1): 16, 21, 29, 44, 48, 70, 78, 96, 110, 138, 149, 176, 195, 203, 223, 239, 263, 277, 292, 318, 334, 336, 367, 387, 418, 443, 447, 497, 509, 516, 529, 566, 569, 596, 623, 645, 654, 679, 692, 714, 724, 754, 762, 786, 794, 813, 823, 879, 899, 911, 919, 938, 942, 943, 990, 993, 1016, 1031, 1034, 1046, 1055, 1066, 1082, 1116, 1126, 1138, 1144, 1160, 1172, 1190, 1210, 1213, 1214, 1258, 1263, 1276, 1295, 1311, 1320, 1327, 1341, 1344, 1354, 1362, 1374, 1385, 1407, 1424, 1424, 1430, 1449, 1452, 1452, 1478, 1491, 1499, 1515, 1518, 1539, 1578, 1617, 1631, 1641, 3010, 3039, 3042, 3044, 3067, 3069, 3088, 3104, 3117, 3128, 3130, 3142, 3180, 3198, 3213, 3290, 3555, 3565, 3789, 3801
Zero-point energy: 219.7 kcal/mol
Entropy at 298.15 K (vibrations below 60 cm^-1 counted as 60): 651.3 J/(mol K)
Rotational constants (GHz): 0.695, 0.073, 0.068